Computed conformers of O=C(F)c1cccnc1C(F)F (isolated molecules, atoms numbered as in the SMILES, hydrogens last, machine-learned potential, ±0.4 kJ/mol):

{"conformer": "1", "shape": "O1-C2-C4-C5 -169°; N8-C9-C10-F11 10°", "energy_above_the_lowest_kj_per_mol": 0.00}
{"conformer": "2", "shape": "O1-C2-C4-C5 24°; N8-C9-C10-F11 -6°", "energy_above_the_lowest_kj_per_mol": 3.14}